Reaction enthalpies from bond strengths (computed, gas phase, 298.15 K, bond dissociation enthalpies in kJ/mol, machine-learned potential, ±2 kJ/mol)

CC(C)(C)c1cccc(C#N)c1 + N (ammonia) -> CN (methylamine) + CC(C)c1cccc(C#N)c1; broken C-C in CC(C)(C)c1cccc(C#N)c1 318, N-H in N (ammonia) 449; formed C-N in CN (methylamine) 352, C-H in CC(C)c1cccc(C#N)c1 363; ΔH 767 - 715 = 52 kJ/mol

CC(C)(C)c1cccc(CN)c1 + CCl (chloromethane) -> Cc1cccc(C(C)(C)C)c1 + NCCl; broken C-C in CC(C)(C)c1cccc(CN)c1 397, C-Cl in CCl (chloromethane) 350; formed C-C in Cc1cccc(C(C)(C)C)c1 430, C-Cl in NCCl 343; ΔH 747 - 773 = -26 kJ/mol

CC(C)c1cccc(C(C)C)c1 + ClCl (chlorine) -> Cl (hydrogen chloride) + CC(C)c1cccc(C(C)(C)Cl)c1; broken H-C in CC(C)c1cccc(C(C)C)c1 364, Cl-Cl in ClCl (chlorine) 242; formed H-Cl in Cl (hydrogen chloride) 431, C-Cl in CC(C)c1cccc(C(C)(C)Cl)c1 306; ΔH 606 - 737 = -131 kJ/mol

CC(C)c1cccc(F)c1 + CCl (chloromethane) -> Cc1ccc(F)cc1C(C)C + Cl (hydrogen chloride); broken C-H in CC(C)c1cccc(F)c1 475, C-Cl in CCl (chloromethane) 350; formed C-C in Cc1ccc(F)cc1C(C)C 429, H-Cl in Cl (hydrogen chloride) 431; ΔH 825 - 860 = -35 kJ/mol